Bond strengths (computed, gas phase, 298.15 K, some bonds left out, ±1.9 kJ/mol)

**CCN1CCC(O)CC1**

| bond | radicals formed | bond dissociation enthalpy (kJ/mol) |
| --- | --- | --- |
| C-N | ethyl radical ([CH2]C) + OC1CC[N]CC1 | 336.2 |
| C-C | methyl radical ([CH3]) + [CH2]N1CCC(O)CC1 | 340.7 |
| C-H | CCN1[CH]CC(O)CC1 + hydrogen atom ([H]) | 381.6 |
| C-H | C[CH]N1CCC(O)CC1 + hydrogen atom ([H]) | 385.8 |
| C-H | CCN1CC[C](O)CC1 + hydrogen atom ([H]) | 394.8 |
| C-O | CCN1CC[CH]CC1 + hydroxyl radical ([OH]) | 401.5 |
| C-H | CCN1C[CH]C(O)CC1 + hydrogen atom ([H]) | 421.4 |
| C-H | [CH2]CN1CCC(O)CC1 + hydrogen atom ([H]) | 422.6 |
| O-H | CCN1CCC([O])CC1 + hydrogen atom ([H]) | 442.5 |

**FC1CCCCCN1**

| bond | radicals formed | bond dissociation enthalpy (kJ/mol) |
| --- | --- | --- |
| C-H | FC1CCCC[CH]N1 + hydrogen atom ([H]) | 387.5 |
| C-H | F[C]1CCCCCN1 + hydrogen atom ([H]) | 404.4 |
| C-H | FC1[CH]CCCCN1 + hydrogen atom ([H]) | 408.5 |
| C-H | FC1CC[CH]CCN1 + hydrogen atom ([H]) | 409.1 |
| N-H | FC1CCCCC[N]1 + hydrogen atom ([H]) | 413.1 |
| C-H | FC1CCC[CH]CN1 + hydrogen atom ([H]) | 413.5 |
| C-H | FC1C[CH]CCCN1 + hydrogen atom ([H]) | 416.8 |
| C-F | fluorine atom ([F]) + [CH]1CCCCCN1 | 475.3 |

**Cc1cc(Cl)no1**

| bond | radicals formed | bond dissociation enthalpy (kJ/mol) |
| --- | --- | --- |
| C-H | [CH2]c1cc(Cl)no1 + hydrogen atom ([H]) | 378.5 |
| C-Cl | Cc1c[c]no1 + chlorine atom ([Cl]) | 409.7 |
| C-C | methyl radical ([CH3]) + Clc1c[c]on1 | 473.4 |
| C-H | Cc1[c]c(Cl)no1 + hydrogen atom ([H]) | 512.6 |

**C=CC=C(F)C(=O)Br**

| bond | radicals formed | bond dissociation enthalpy (kJ/mol) |
| --- | --- | --- |
| C-Br | C=CC=C(F)[C]=O + bromine atom ([Br]) | 282.5 |
| C-H | C=[C]C=C(F)C(=O)Br + hydrogen atom ([H]) | 407.5 |
| C-H | C=C[C]=C(F)C(=O)Br + hydrogen atom ([H]) | 442.4 |
| C-H | [CH]=CC=C(F)C(=O)Br + hydrogen atom ([H]) | 469.7 |
| C-C | vinyl radical ([CH]=C) + [CH]=C(F)C(=O)Br | 504.3 |
| C-F | C=CC=[C]C(=O)Br + fluorine atom ([F]) | 506.1 |

**NC(Cl)C(=O)OCS**

| bond | radicals formed | bond dissociation enthalpy (kJ/mol) |
| --- | --- | --- |
| C-Cl | N[CH]C(=O)OCS + chlorine atom ([Cl]) | 275.0 |
| C-S | [CH2]OC(=O)C(N)Cl + sulfanyl radical ([SH]) | 312.4 |
| C-N | amino radical ([NH2]) + O=C([CH]Cl)OCS | 348.3 |
| C-H | N[C](Cl)C(=O)OCS + hydrogen atom ([H]) | 355.8 |
| C-O | NC(Cl)C([O])=O + [CH2]S | 360.1 |
| C-C | N[CH]Cl + O=[C]OCS | 365.0 |
| S-H | NC(Cl)C(=O)OC[S] + hydrogen atom ([H]) | 367.9 |
| C-H | NC(Cl)C(=O)O[CH]S + hydrogen atom ([H]) | 406.6 |
| C-O | NC(Cl)[C]=O + [O]CS | 420.1 |
| N-H | [NH]C(Cl)C(=O)OCS + hydrogen atom ([H]) | 445.1 |

**Nc1cccnc1F**

| bond | radicals formed | bond dissociation enthalpy (kJ/mol) |
| --- | --- | --- |
| N-H | [NH]c1cccnc1F + hydrogen atom ([H]) | 382.2 |
| C-N | amino radical ([NH2]) + Fc1[c]cccn1 | 444.7 |
| C-H | Nc1cc[c]nc1F + hydrogen atom ([H]) | 460.4 |
| C-H | Nc1[c]ccnc1F + hydrogen atom ([H]) | 475.0 |
| C-H | Nc1c[c]cnc1F + hydrogen atom ([H]) | 477.6 |
| C-F | Nc1[c]nccc1 + fluorine atom ([F]) | 525.7 |

**O=C(O)OC1CCCC1**

| bond | radicals formed | bond dissociation enthalpy (kJ/mol) |
| --- | --- | --- |
| C-O | [O]C(=O)O + [CH]1CCCC1 | 374.6 |
| C-H | O=C(O)OC1C[CH]CC1 + hydrogen atom ([H]) | 404.4 |
| C-H | O=C(O)OC1[CH]CCC1 + hydrogen atom ([H]) | 405.7 |
| C-H | O=C(O)O[C]1CCCC1 + hydrogen atom ([H]) | 416.6 |
| C-O | O=[C]O + [O]C1CCCC1 | 425.9 |
| O-H | [O]C(=O)OC1CCCC1 + hydrogen atom ([H]) | 459.1 |
| C-O | O=[C]OC1CCCC1 + hydroxyl radical ([OH]) | 466.4 |

**CCC(CC1CC1)=NC**

| bond | radicals formed | bond dissociation enthalpy (kJ/mol) |
| --- | --- | --- |
| C-N | CCC(=[N])CC1CC1 + methyl radical ([CH3]) | 298.6 |
| C-C | methyl radical ([CH3]) + [CH2]C(CC1CC1)=NC | 330.7 |
| C-C | CC[C]=NC + [CH2]C1CC1 | 345.9 |
| C-C | ethyl radical ([CH2]C) + CN=[C]CC1CC1 | 357.9 |
| C-H | CCC([CH]C1CC1)=NC + hydrogen atom ([H]) | 360.8 |
| C-H | [CH2]N=C(CC)CC1CC1 + hydrogen atom ([H]) | 367.2 |
| C-C | [CH2]C(CC)=NC + [CH]1CC1 | 367.5 |
| C-H | C[CH]C(CC1CC1)=NC + hydrogen atom ([H]) | 368.0 |
| C-H | [CH2]CC(CC1CC1)=NC + hydrogen atom ([H]) | 424.9 |
| C-H | CCC(C[C]1CC1)=NC + hydrogen atom ([H]) | 444.0 |
| C-H | CCC(CC1[CH]C1)=NC + hydrogen atom ([H]) | 455.1 |